## Calculated vibrations of CC(=O)c1cccc(NCC(=O)O)c1, C10H11NO3 (isolated molecules, harmonic)

Vibrational wavenumbers, cm⁻¹: 38, 52, 58, 74, 138, 156, 170, 182, 239, 247, 341, 370, 422, 445, 485, 518, 535, 559, 590, 598, 641, 654, 663, 701, 733, 794, 892, 898, 903, 932, 987, 1000, 1012, 1033, 1047, 1098, 1114, 1161, 1186, 1198, 1249, 1273, 1289, 1323, 1334, 1369, 1392, 1424, 1479, 1481, 1488, 1500, 1513, 1554, 1636, 1656, 1742, 1822, 2989, 3048, 3065, 3120, 3166, 3174, 3196, 3210, 3216, 3595, 3775
Zero-point energy: 124.3 kcal/mol
Entropy at 298.15 K (vibrations below 60 cm^-1 counted as 60): 484.9 J/(mol K)
Rotational constants (GHz): 1.358, 0.323, 0.262